Computed deprotonation enthalpies (gas phase, 298.15 K, from a machine-learned potential, ±0.02 eV):

**CN(C)C1C(=O)NC(=O)C1C(N)=O**

ion formed	atom	deprotonation enthalpy (eV)
CN(C)C1C(=O)[N-]C(=O)C1C(N)=O	N	14.413
CN(C)C1C(=O)NC(=O)[C-]1C(N)=O	C	14.474
CN(C)C1C(=O)NC(=O)C1C([NH-])=O	N	15.153
CN(C)[C-]1C(=O)NC(=O)C1C(N)=O	C	15.320

**CC(=O)NCC=Cc1cccc(C(C)(C)C)c1**

ion formed	atom	deprotonation enthalpy (eV)
CC(=O)[N-]CC=Cc1cccc(C(C)(C)C)c1	N	15.258
[CH2-]C(=O)NCC=Cc1cccc(C(C)(C)C)c1	C	16.176

**O=Cc1ccc[nH]1**

ion formed	atom	deprotonation enthalpy (eV)
O=Cc1ccc[n-]1	N	14.951

**C=CC1CN1C(C)=O**

ion formed	atom	deprotonation enthalpy (eV)
C=CC1CN1C([CH2-])=O	C	15.885